Computed heats of reaction (isolated molecules, 298.15 K, ±3 kJ/mol)

reaction	type	ΔH (kJ/mol)	ΔG (kJ/mol)	log10 K
NC(Cl)c1ccc2cccc(CO)c2c1 + hydrogen chloride, Cl ⇌ NCc1ccc2cccc(CO)c2c1 + chlorine, ClCl	reverse of the chlorination of a saturated carbon	137.9	133.9	-23.5
NCc1ccc2ccc([N+](=O)[O-])c(CO)c2c1 + water, O ⇌ NCc1ccc2cccc(CO)c2c1 + nitric acid, O[N+](=O)[O-]	reverse of the nitration of the aromatic ring with nitric acid	118.1	110.2	-19.3
methylamine, CN + Cc1ccc2cccc(CO)c2c1 ⇌ NCc1ccc2cccc(CO)c2c1 + methane, C	reverse of the exchange of groups with methane	-17.4	-8.0	1.4
NCc1ccc2c([N+](=O)[O-])ccc(CO)c2c1 + water, O ⇌ NCc1ccc2cccc(CO)c2c1 + nitric acid, O[N+](=O)[O-]	reverse of the nitration of the aromatic ring with nitric acid	110.9	105.2	-18.4
NCc1cc(Cl)c2cccc(Cl)c2c1 + hydrogen chloride, Cl ⇌ NCc1ccc2cccc(Cl)c2c1 + chlorine, ClCl	reverse of the chlorination of the aromatic ring	121.5	119.2	-20.9
NCc1cc2c(Cl)cccc2cc1Cl + hydrogen chloride, Cl ⇌ NCc1ccc2cccc(Cl)c2c1 + chlorine, ClCl	reverse of the chlorination of the aromatic ring	124.1	120.6	-21.1
methylamine, CN + Cc1ccc2cccc(Cl)c2c1 ⇌ NCc1ccc2cccc(Cl)c2c1 + methane, C	reverse of the exchange of groups with methane	-17.3	-8.0	1.4
NCc1cc([N+](=O)[O-])c2cccc(Cl)c2c1 + water, O ⇌ NCc1ccc2cccc(Cl)c2c1 + nitric acid, O[N+](=O)[O-]	reverse of the nitration of the aromatic ring with nitric acid	110.3	104.5	-18.3
methylamine, CN + Cc1ccc2cccc(N)c2c1 ⇌ NCc1ccc2cccc(N)c2c1 + methane, C	reverse of the exchange of groups with methane	-17.5	-8.3	1.5
NCc1cc2c(N)cccc2cc1[N+](=O)[O-] + water, O ⇌ NCc1ccc2cccc(N)c2c1 + nitric acid, O[N+](=O)[O-]	reverse of the nitration of the aromatic ring with nitric acid	121.7	113.8	-19.9
NCc1cc([N+](=O)[O-])c2cccc(N)c2c1 + water, O ⇌ NCc1ccc2cccc(N)c2c1 + nitric acid, O[N+](=O)[O-]	reverse of the nitration of the aromatic ring with nitric acid	112.9	107.2	-18.8
Nc1cccc2ccc(C(N)Cl)cc12 + hydrogen chloride, Cl ⇌ NCc1ccc2cccc(N)c2c1 + chlorine, ClCl	reverse of the chlorination of a saturated carbon	142.8	138.4	-24.3